Isomers (calculated, isolated molecules, 298.15 K):

**C22H24N2 (±0.04 eV)**

isomer: enthalpy above the lowest of these (eV)
c1ccc2cc(NCc3ccc4c(c3)CCCNCC4)ccc2c1: 0.322
c1ccc2c3c(ccc2c1)[C@@H](CCCc1ccncn1)CCCC3: 0.000

**C8H13NOS (±0.009 eV)**

CC(=O)N[C@@H]1C=CCC[C@@H]1S: 0.000
CC(=O)N[C@@H]1C=CCC[C@H]1S: 0.033

**C12H26N2O2SSi (±0.012 eV)**

C[Si](C)(C)NS(=O)(=O)[C@@H]1C[C@H]2CCC[C@H]2CCN1: 0.081
C[Si](C)(C)NS(=O)(=O)[C@@H]1C[C@@H]2CCC[C@@H]2CCN1: 0.093
C[Si](C)(C)NS(=O)(=O)[C@@H]1C[C@H]2CCC[C@@H]2CCN1: 0.029
C[Si](C)(C)NS(=O)(=O)[C@@H]1C[C@@H]2CCC[C@H]2CCN1: 0.000

**C6H8N2O5 (±0.02 eV)**

CC(=O)ON1C[C@@H]([N+](=O)[O-])CC1=O: 1.583
CC(=O)NCC(=O)C(=O)C[N+](=O)[O-]: 0.764
O=C1CC[C@@H]([N+](=O)[O-])C[C@@H]1[N+](=O)[O-]: 3.257
COc1nnoc1C(=O)OCCO: 0.651
O=C1NC(=O)[C@@H]([N+](=O)[O-])[C@@H]1CCO: 0.000
O=C(O)[C@@H]1CCN([N+](=O)[O-])C(=O)C1: 0.632